Calculated bond strengths (gas phase, 298.15 K, machine-learned potential, ±0.02 eV)

**C#Cc1ccon1**

bond: radicals formed; bond dissociation enthalpy (eV)
C-C: [C]#C + [c]1ccon1; 6.146
C-H: [C]#Cc1ccon1 + [H]; 5.819
C-H: C#Cc1[c]con1 + [H]; 5.304
C-H: C#Cc1c[c]on1 + [H]; 5.155

**CCC1CCC(Cc2ccccc2)C1**

C-C: [CH3] + [CH2]C1CCC(Cc2ccccc2)C1; 3.875
C-C: [CH2]C + [CH]1CCC(Cc2ccccc2)C1; 3.697
C-C: CCC1C[CH]CC1 + [CH2]c1ccccc1; 3.226
C-C: [CH2]C1CCC(CC)C1 + [c]1ccccc1; 4.471
C-H: [CH2]CC1CCC(Cc2ccccc2)C1 + [H]; 4.394
C-H: C[CH]C1CCC(Cc2ccccc2)C1 + [H]; 4.278
C-H: CC[C]1CCC(Cc2ccccc2)C1 + [H]; 4.127
C-H: CCC1[CH]CC(Cc2ccccc2)C1 + [H]; 4.180
C-H: CCC1C[CH]C(Cc2ccccc2)C1 + [H]; 4.181
C-H: CCC1CC[C](Cc2ccccc2)C1 + [H]; 4.109
C-H: CCC1CCC([CH]c2ccccc2)C1 + [H]; 3.824
C-H: CCC1CCC(Cc2[c]cccc2)C1 + [H]; 4.874
C-H: CCC1CCC(Cc2c[c]ccc2)C1 + [H]; 4.873
C-H: CCC1CCC(Cc2cc[c]cc2)C1 + [H]; 4.893
C-H: CCC1[CH]C(Cc2ccccc2)CC1 + [H]; 4.201

**O=C1CCCC1Oc1ccccc1**

C-O: O=C1[CH]CCC1 + [O]c1ccccc1; 2.452
C-O: [O]C1CCCC1=O + [c]1ccccc1; 4.235
C-H: O=C1[CH]CCC1Oc1ccccc1 + [H]; 3.939
C-H: O=C1C[CH]CC1Oc1ccccc1 + [H]; 4.281
C-H: O=C1CC[CH]C1Oc1ccccc1 + [H]; 4.323
C-H: O=C1CCC[C]1Oc1ccccc1 + [H]; 3.661
C-H: O=C1CCCC1Oc1[c]cccc1 + [H]; 4.889
C-H: O=C1CCCC1Oc1c[c]ccc1 + [H]; 4.878
C-H: O=C1CCCC1Oc1cc[c]cc1 + [H]; 4.926